**Electron affinities of radicals, computed (gas phase, 298.15 K, machine-learned potential, ±2 kJ/mol)**

| radical | anion | electron affinity (kJ/mol) |
| --- | --- | --- |
| [NH]C(=O)CCCB(O)O | [NH-]C(=O)CCCB(O)O | 347.1 |
| NC(=O)[CH]CCB(O)O | NC(=O)[CH-]CCB(O)O | 198.3 |
| NC(=O)CCCB([O])O | NC(=O)CCCB([O-])O | 354.8 |